## Calculated reaction thermochemistry (isolated molecules, 298.15 K, ±0.03 eV)

reaction: type | reaction enthalpy (eV)
COc1ccc(C)nc1 + ClCl = COc1cnc(C)c(Cl)c1 + Cl: chlorination of the aromatic ring | -1.275
COc1ccc(C)nc1 + O[N+](=O)[O-] = COc1cnc(C)cc1[N+](=O)[O-] + O: nitration of the aromatic ring with nitric acid | -1.021
COc1ccc(C)nc1 + O[N+](=O)[O-] = COc1cnc(C)c([N+](=O)[O-])c1 + O: nitration of the aromatic ring with nitric acid | -1.196
COc1ccc(C)nc1 + ClCl = COc1ccc(CCl)nc1 + Cl: chlorination of a saturated carbon | -1.176
COc1ccc(C)nc1 + ClCl = COc1cnc(C)cc1Cl + Cl: chlorination of the aromatic ring | -1.210